Geometry, computed (isolated molecules, Å, at the energy minimum)

15
C3H9NOSi
H 0.753 -1.864 -0.556
H 0.716 1.732 -1.105
H -1.602 -1.639 -0.138
C 0.003 0.174 1.177
H -1.435 0.837 -1.770
N 0.711 1.100 -1.895
Si -0.347 -0.893 -0.385
C -0.499 0.271 -1.837
H 0.712 1.668 -2.731
H 1.271 -1.036 2.389
C 0.339 -0.479 2.492
O -0.063 1.390 1.076
H -0.436 -1.200 2.756
H 0.437 0.271 3.273
H -0.560 -0.333 -2.745

Structure: CC(=O)[SiH2]CN

23
C9H9FO2S2
H 1.775 -2.160 -1.022
C -0.550 1.365 -0.173
O 3.071 -2.145 1.196
C 1.476 -1.347 -0.360
C -2.552 -0.516 -0.477
H 3.198 -2.322 2.137
H 0.409 -1.165 -0.440
H 0.771 2.869 -0.943
C 0.592 2.319 -0.022
H -2.391 -0.195 -2.582
H -2.549 -0.705 1.653
H 0.422 3.033 0.785
C -1.112 0.742 0.943
S 2.152 1.495 0.469
O 1.046 -1.595 1.987
H -0.735 0.969 1.931
C -1.014 1.026 -1.441
C -2.118 -0.203 0.800
C -2.022 0.080 -1.605
S 2.422 0.090 -0.964
C 1.809 -1.697 1.063
F -3.522 -1.434 -0.624
H -0.577 1.495 -2.312

Structure: O=C(O)CSSCc1ccc(F)cc1

44
C16H20N6O2
C -2.404 0.613 -1.518
C -0.424 -0.504 -2.705
H 2.683 2.701 0.708
C -1.101 -1.891 0.844
C 0.033 -1.294 1.601
N -2.962 0.129 0.773
N -0.142 -0.009 2.249
H 0.990 -3.251 2.079
H 3.678 -2.187 0.364
H -4.445 1.297 1.615
H 4.078 1.945 1.473
C -3.389 1.613 -1.578
H 1.375 -1.880 3.246
C 1.444 -1.342 1.075
H 4.115 2.337 -0.246
C 2.057 0.045 1.363
C -1.607 0.433 -2.667
H -1.098 0.308 2.164
O 0.687 -0.106 -2.458
C -3.896 1.124 0.700
H -0.619 -1.543 -3.007
C -4.157 1.865 -0.416
C -2.268 -0.124 -0.300
C -2.824 2.024 -3.733
N -3.598 2.324 -2.717
H -2.008 -1.951 1.442
O -1.377 -1.116 -0.350
C 2.919 0.595 0.234
N -1.816 1.117 -3.772
H 1.012 1.757 2.275
N 2.989 -2.735 -0.142
C 0.815 0.909 1.621
C 3.481 1.973 0.561
H 0.455 1.291 0.653
H 3.746 -0.087 0.026
H -0.821 -2.869 0.468
H 2.656 -0.001 2.278
N 1.716 -2.082 -0.121
H 2.325 0.652 -0.681
H 2.884 -3.606 0.361
H 1.675 -1.487 -0.938
H -2.992 2.568 -4.653
H -4.915 2.632 -0.431
C 1.051 -2.187 2.262

Structure: CC[C@H]1CN[C@]2(COc3nccc4ncnc(C=O)c34)C[C@]12NN

44
C16H20N6O2
C 0.003 -1.539 -2.585
H 3.632 2.648 3.464
H 2.837 0.542 -0.333
H -3.425 -1.262 -4.835
C 1.047 0.224 -1.477
H 2.571 1.796 5.548
C 0.930 1.061 -2.718
C -0.279 -0.935 5.369
H 0.965 -1.649 -0.798
N -1.726 1.542 -0.115
H -0.335 -2.553 -2.387
C -0.565 -1.583 1.804
H 0.133 -2.296 1.337
C 1.268 0.451 4.464
H 1.090 0.588 -3.675
H -1.341 0.082 -4.416
C 1.772 0.768 -0.303
H 1.629 1.843 -0.225
H -2.214 0.661 -0.242
C 2.857 1.896 3.426
C 1.596 0.576 2.064
C -1.973 -0.241 -3.584
H 0.345 -1.506 -3.621
H -2.657 0.586 -3.374
H -1.474 2.388 -1.885
N -0.699 -1.444 4.183
C 2.281 1.433 4.574
H -1.723 -0.808 -1.530
H -0.780 -1.329 6.243
N 1.133 -1.208 -1.695
H 1.272 2.083 -2.640
C -0.306 0.736 -1.911
H -2.120 -2.296 -4.266
C -0.102 -0.977 3.107
H -1.106 1.405 0.671
N 0.654 -0.036 5.574
C -1.095 -0.481 -2.367
C 0.916 -0.003 3.181
C -2.776 -1.472 -3.986
O 1.198 0.133 0.866
H -3.402 -1.811 -3.161
O -1.643 -1.343 1.326
N -0.909 1.850 -1.242
N 2.523 1.482 2.168

Structure: CC[C@H]1CN[C@@]2(COc3nccc4ncnc(C=O)c34)C[C@@]12NN

32
C10H17ClN3P
C 0.642 0.004 -0.548
C -1.061 -1.111 0.957
C -1.825 -2.173 0.154
H 3.517 0.779 -0.133
C -0.629 -0.019 0.017
H -2.926 -3.145 1.758
H -2.063 -1.352 2.828
N -1.538 0.918 -0.286
N 0.021 1.956 -1.762
C -1.144 1.837 -1.153
H 2.082 3.516 -2.566
P 2.519 1.154 -2.359
H -1.204 -2.484 -0.689
H 1.370 -0.747 -0.280
H -2.666 -4.155 0.345
N -1.170 0.519 2.786
H -2.716 -1.706 -0.272
C -2.210 -3.394 0.977
H -1.334 -3.835 1.453
H -2.867 -0.242 1.716
H 3.566 -0.685 -1.143
C 0.940 1.023 -1.447
C 3.668 0.398 -1.143
C 2.857 2.932 -2.074
H -1.235 1.368 2.238
C -1.893 -0.554 2.106
H -0.157 -1.562 1.376
Cl -2.316 3.051 -1.536
H 4.685 0.629 -1.461
H 2.873 3.180 -1.013
H 3.819 3.179 -2.520
H -1.603 0.722 3.676

Structure: CC[C@H](CN)c1cc(P(C)C)nc(Cl)n1

16
C5H6N2O3
O -0.163 -1.159 -1.221
H 1.011 1.610 0.074
H 2.987 0.154 0.630
N -2.636 0.055 -0.420
H 1.628 0.723 -1.325
N 0.925 -0.456 2.927
O -2.710 -1.047 -0.998
H 2.080 -1.263 0.110
H -1.095 -1.463 -1.310
C 1.124 0.621 -0.363
H -1.373 1.569 0.313
C -0.218 0.014 -0.605
O -3.610 0.670 -0.029
C 1.988 -0.268 0.541
C -1.351 0.628 -0.203
C 1.411 -0.387 1.880

Structure: N#CCC/C(O)=C/[N+](=O)[O-]